Geometry and vibrations (calculated, isolated molecules, Å, at the energy minimum):

Cn1cc(NCc2cccc3ccccc23)nn1, C14H14N4

32
Cn1cc(NCc2cccc3ccccc23)nn1
C -2.7738 -1.1732 3.2835
N -2.0321 -1.7668 2.1959
C -1.3829 -1.1424 1.1814
C -0.8956 -2.1829 0.4201
N -0.0922 -2.1905 -0.7152
C -0.4077 -1.2418 -1.7807
C -0.1676 0.1952 -1.3927
C -1.2184 1.0800 -1.4181
C -1.0513 2.4377 -1.0677
C 0.1816 2.8994 -0.6940
C 1.2978 2.0262 -0.6668
C 2.5832 2.4985 -0.3035
C 3.6631 1.6554 -0.2941
C 3.5004 0.2987 -0.6461
C 2.2667 -0.1892 -0.9952
C 1.1301 0.6597 -1.0184
N -1.2695 -3.3526 0.9966
N -1.9574 -3.0894 2.0805
H -2.1494 -0.4590 3.8142
H -3.0619 -1.9785 3.9506
H -3.6627 -0.6728 2.9062
H -1.3120 -0.0745 1.1053
H -0.0338 -3.1374 -1.0616
H 0.2306 -1.5010 -2.6270
H -1.4484 -1.3343 -2.1111
H -2.1999 0.7230 -1.7033
H -1.9005 3.1060 -1.0957
H 0.3249 3.9371 -0.4221
H 2.6962 3.5414 -0.0376
H 4.6400 2.0258 -0.0173
H 4.3551 -0.3627 -0.6338
H 2.1474 -1.2350 -1.2324

Frequencies (harmonic, cm-1): 14, 25, 50, 79, 112, 124, 170, 181, 206, 260, 284, 359, 394, 419, 430, 474, 484, 496, 522, 561, 589, 602, 652, 666, 706, 713, 737, 750, 761, 791, 801, 810, 823, 872, 899, 925, 972, 989, 996, 999, 1035, 1040, 1060, 1063, 1070, 1083, 1117, 1156, 1162, 1181, 1185, 1197, 1231, 1250, 1262, 1275, 1294, 1306, 1363, 1379, 1397, 1412, 1430, 1450, 1475, 1486, 1497, 1498, 1504, 1517, 1544, 1554, 1627, 1629, 1642, 1672, 2995, 3061, 3070, 3137, 3171, 3175, 3175, 3178, 3188, 3200, 3203, 3222, 3294, 3563
Zero-point energy: 163.5 kcal/mol
Entropy at 298.15 K (vibrations below 60 cm^-1 counted as 60): 509.9 J/(mol K)
Rotational constants (GHz): 0.719, 0.273, 0.251

Cn1cc(OC(F)(F)F)c(S)c1CCCc1cncs1, C12H13F3N2OS2

33
Cn1cc(OC(F)(F)F)c(S)c1CCCc1cncs1
C -1.6039 1.9791 -0.0573
N -1.3600 0.6255 -0.5131
C -1.3402 0.2558 -1.8272
C -1.0677 -1.0878 -1.8603
O -1.0161 -1.8978 -2.9858
C 0.1218 -1.8145 -3.7058
F 0.0497 -2.7114 -4.6723
F 1.2086 -2.0602 -2.9769
F 0.2841 -0.6119 -4.2595
C -0.9353 -1.5580 -0.5348
S -0.6000 -3.2016 -0.0246
C -1.1165 -0.4636 0.2913
C -1.0509 -0.3588 1.7803
C 0.1898 -1.0118 2.4035
C 1.5024 -0.6634 1.6965
C 1.6967 0.8030 1.4824
C 1.8073 1.4735 0.2993
N 1.9430 2.8399 0.3754
C 1.9366 3.2168 1.6195
S 1.7646 1.9455 2.7700
H -1.8099 2.5956 -0.9267
H -0.7309 2.3816 0.4534
H -2.4648 2.0108 0.6073
H -1.5168 0.9575 -2.6216
H -0.8869 -3.7546 -1.2079
H -1.9412 -0.8083 2.2274
H -1.0659 0.6964 2.0541
H 0.0816 -2.0969 2.4058
H 0.2424 -0.7045 3.4505
H 2.3332 -1.0734 2.2729
H 1.5293 -1.1407 0.7157
H 1.7825 0.9950 -0.6688
H 2.0337 4.2430 1.9373

Frequencies (harmonic, cm-1): 16, 22, 29, 44, 60, 66, 85, 94, 106, 122, 150, 172, 203, 212, 247, 254, 284, 314, 330, 348, 379, 438, 443, 503, 518, 536, 559, 602, 612, 620, 634, 655, 658, 672, 680, 727, 760, 764, 802, 807, 845, 870, 884, 892, 919, 957, 1004, 1025, 1085, 1090, 1115, 1134, 1151, 1155, 1190, 1203, 1215, 1225, 1230, 1262, 1265, 1301, 1303, 1333, 1363, 1383, 1388, 1410, 1432, 1453, 1464, 1480, 1485, 1492, 1498, 1505, 1525, 1564, 1564, 1602, 2710, 3030, 3041, 3046, 3053, 3080, 3093, 3099, 3127, 3157, 3212, 3228, 3279
Zero-point energy: 151.5 kcal/mol
Entropy at 298.15 K (vibrations below 60 cm^-1 counted as 60): 615.3 J/(mol K)
Rotational constants (GHz): 0.480, 0.184, 0.165

Cn1cc(OC(F)(F)F)cc1[P@@](C)COc1ccccc1, C14H15F3NO2P

36
Cn1cc(OC(F)(F)F)cc1[P@@](C)COc1ccccc1
C 1.9970 -0.3627 -1.4010
N 0.5861 -0.7022 -1.4140
C 0.1189 -1.9549 -1.1614
C -1.2525 -1.8741 -1.1161
O -2.1086 -2.9566 -0.9481
C -2.4469 -3.2214 0.3268
F -3.0340 -2.1856 0.9293
F -3.2913 -4.2355 0.3200
F -1.3932 -3.5570 1.0770
C -1.6382 -0.5426 -1.3390
C -0.4665 0.1830 -1.5053
P -0.2064 1.9606 -1.7178
C -1.8433 2.4123 -2.4171
C -0.5483 2.6095 0.0003
O 0.5985 2.6573 0.8296
C 1.0393 1.5044 1.4156
C 2.3420 1.5538 1.9150
C 2.8898 0.4408 2.5339
C 2.1485 -0.7325 2.6624
C 0.8494 -0.7698 2.1744
C 0.2842 0.3432 1.5538
H 2.3442 -0.2072 -0.3798
H 2.1508 0.5468 -1.9743
H 2.5574 -1.1737 -1.8592
H 0.7777 -2.7958 -1.0396
H -2.6441 -0.1626 -1.3752
H -1.9664 1.9199 -3.3795
H -2.6711 2.1295 -1.7664
H -1.8716 3.4894 -2.5746
H -1.3757 2.0743 0.4737
H -0.8476 3.6503 -0.1273
H 2.9047 2.4693 1.8010
H 3.9015 0.4880 2.9118
H 2.5781 -1.6015 3.1390
H 0.2578 -1.6701 2.2657
H -0.7203 0.2735 1.1666

Frequencies (harmonic, cm-1): 9, 28, 34, 46, 58, 86, 93, 105, 126, 148, 180, 204, 205, 220, 240, 267, 279, 315, 330, 339, 386, 422, 433, 463, 487, 511, 519, 547, 558, 621, 622, 634, 650, 671, 687, 705, 713, 719, 762, 770, 787, 793, 820, 839, 884, 906, 908, 910, 919, 983, 999, 1014, 1033, 1042, 1071, 1084, 1104, 1106, 1152, 1165, 1170, 1195, 1202, 1209, 1247, 1261, 1273, 1309, 1314, 1327, 1347, 1358, 1399, 1410, 1438, 1453, 1471, 1479, 1484, 1491, 1492, 1499, 1523, 1532, 1601, 1635, 1647, 3025, 3035, 3050, 3097, 3120, 3130, 3140, 3157, 3184, 3192, 3203, 3210, 3224, 3260, 3272
Zero-point energy: 171.2 kcal/mol
Entropy at 298.15 K (vibrations below 60 cm^-1 counted as 60): 612.6 J/(mol K)
Rotational constants (GHz): 0.387, 0.226, 0.175

Cn1cc(O[C@@H]2N[C@@](N)(NCC(F)(F)F)CO2)nn1, C8H13F3N6O2

32
Cn1cc(O[C@@H]2N[C@@](N)(NCC(F)(F)F)CO2)nn1
C 1.5453 2.7367 -3.9752
N 0.7049 1.8188 -3.2373
C 0.7486 0.4706 -3.2030
C -0.3022 0.1322 -2.3842
O -0.7143 -1.1090 -2.0535
C -0.4921 -1.5077 -0.6879
N -1.3676 -0.8724 0.2452
C -0.6274 0.0252 1.1349
N -1.2562 1.3214 1.1279
N -0.6313 -0.3889 2.5288
C -0.2519 -1.7685 2.7398
C -0.1244 -2.0420 4.2153
F -1.2595 -1.7520 4.8674
F 0.8526 -1.3381 4.7877
F 0.1379 -3.3376 4.4305
C 0.7945 -0.0687 0.5523
O 0.8050 -1.2455 -0.2591
N -0.9201 1.2614 -1.9690
N -0.2958 2.2907 -2.4891
H 1.3103 3.7356 -3.6245
H 2.5909 2.5130 -3.7841
H 1.3406 2.6630 -5.0401
H 1.4766 -0.1166 -3.7292
H -0.6258 -2.5843 -0.7475
H -2.1638 -0.4257 -0.1836
H -0.7853 1.9383 1.7751
H -1.2379 1.7171 0.1952
H -1.5723 -0.2395 2.8749
H 0.7217 -1.9685 2.2947
H -0.9642 -2.4914 2.3304
H 1.5563 -0.1817 1.3190
H 1.0068 0.8141 -0.0517

Frequencies (harmonic, cm-1): 20, 29, 37, 51, 70, 73, 99, 131, 142, 166, 203, 237, 279, 322, 353, 357, 372, 379, 408, 460, 476, 506, 525, 544, 558, 567, 607, 645, 668, 684, 691, 733, 753, 790, 832, 850, 859, 885, 890, 954, 964, 990, 1008, 1047, 1057, 1063, 1073, 1107, 1149, 1157, 1168, 1171, 1185, 1195, 1217, 1246, 1250, 1260, 1302, 1314, 1315, 1348, 1352, 1377, 1391, 1415, 1438, 1452, 1457, 1496, 1500, 1504, 1516, 1530, 1533, 1608, 1646, 3028, 3059, 3068, 3114, 3120, 3133, 3149, 3179, 3297, 3496, 3514, 3595, 3601
Zero-point energy: 154.9 kcal/mol
Entropy at 298.15 K (vibrations below 60 cm^-1 counted as 60): 567.3 J/(mol K)
Rotational constants (GHz): 1.048, 0.162, 0.158

Cn1cc(S(=O)(=O)[C@@H]2C[C@@H](N)Cc3nnnc(C(N)=O)c3N2)nn1, C11H15N9O3S

39
Cn1cc(S(=O)(=O)[C@@H]2C[C@@H](N)Cc3nnnc(C(N)=O)c3N2)nn1
C 3.4284 -0.5477 -3.4234
N 2.2514 0.1761 -2.9920
C 2.0035 0.7489 -1.8043
C 0.6990 1.1603 -1.9117
S -0.3009 1.8698 -0.6728
O -0.9457 3.0531 -1.1499
O 0.5138 1.9029 0.5113
C -1.5710 0.5752 -0.5076
C -2.7353 1.0838 0.3251
C -2.4581 1.3649 1.7926
N -3.6996 1.8867 2.3624
C -2.1190 0.0886 2.5534
C -0.7596 -0.4897 2.3167
N -0.0384 -0.6933 3.4136
N 1.1358 -1.3176 3.3742
N 1.5675 -1.8105 2.2461
C 0.8986 -1.6253 1.1006
C 1.5326 -2.2564 -0.1009
N 2.6941 -2.8837 0.1510
O 1.0358 -2.1846 -1.2228
C -0.2870 -0.8888 1.0482
N -0.9610 -0.6772 -0.1300
N 0.2137 0.8061 -3.1295
N 1.1625 0.2045 -3.7826
H 3.4545 -0.5237 -4.5071
H 4.3134 -0.0672 -3.0185
H 3.3661 -1.5765 -3.0777
H 2.7194 0.8172 -1.0061
H -1.9151 0.4523 -1.5354
H -3.5361 0.3447 0.2620
H -3.0903 1.9961 -0.1568
H -1.6212 2.0650 1.8837
H -3.9585 2.7488 1.8990
H -3.5656 2.1124 3.3398
H -2.1875 0.2719 3.6247
H -2.8712 -0.6647 2.2986
H 3.1097 -3.4310 -0.5791
H 3.0039 -2.9537 1.1059
H -0.4828 -1.1377 -0.9006

Frequencies (harmonic, cm-1): 20, 37, 39, 51, 58, 70, 92, 102, 118, 142, 177, 192, 208, 231, 245, 263, 272, 285, 305, 320, 333, 345, 347, 374, 402, 409, 433, 445, 466, 509, 530, 544, 580, 586, 619, 645, 650, 669, 695, 698, 712, 739, 766, 776, 830, 842, 847, 857, 871, 889, 925, 965, 1008, 1015, 1037, 1049, 1056, 1075, 1076, 1108, 1116, 1132, 1153, 1160, 1164, 1179, 1218, 1244, 1267, 1272, 1293, 1302, 1304, 1311, 1338, 1342, 1362, 1376, 1387, 1398, 1422, 1441, 1451, 1456, 1470, 1486, 1488, 1493, 1517, 1531, 1553, 1559, 1596, 1636, 1662, 1733, 3014, 3031, 3050, 3070, 3084, 3101, 3107, 3156, 3183, 3289, 3433, 3496, 3574, 3581, 3727
Zero-point energy: 186.8 kcal/mol
Entropy at 298.15 K (vibrations below 60 cm^-1 counted as 60): 639.0 J/(mol K)
Rotational constants (GHz): 0.327, 0.231, 0.155